## Geometry and vibrations (calculated, isolated molecules, Å, at the energy minimum)

### c1coc(-c2cncs2)c1, C7H5NOS

15
C7H5NOS
H 1.077 -1.725 -1.440
N 1.649 -2.687 0.365
H -1.024 1.620 1.555
H 1.884 -3.107 2.411
C 0.432 -0.708 0.362
C 1.046 -1.694 -0.363
H -1.185 1.992 -2.748
C 1.497 -2.464 1.636
H -1.984 3.230 -0.446
O -0.344 0.596 -1.476
C -1.422 2.319 -0.551
C -0.921 1.480 0.493
C -0.277 0.451 -0.123
S 0.617 -1.038 2.039
C -1.045 1.738 -1.714

Harmonic vibrations (cm^-1): 40, 116, 130, 298, 343, 412, 512, 601, 609, 652, 679, 747, 768, 801, 814, 879, 880, 880, 898, 905, 1012, 1045, 1104, 1139, 1192, 1241, 1267, 1304, 1333, 1424, 1434, 1509, 1560, 1649, 3234, 3242, 3257, 3270, 3296
Zero-point energy: 66.4 kcal/mol
Entropy at 298.15 K (vibrations below 60 cm^-1 counted as 60): 372.6 J/(mol K)
Rotational constants (GHz): 3.480, 0.769, 0.630

### O=Cn1cnnc1NO, C3H4N4O2

13
C3H4N4O2
N 0.068 -0.228 -0.610
H -0.927 1.410 2.010
C -0.066 0.340 -1.867
C -0.417 0.757 0.235
H 0.677 -0.657 2.295
N -0.799 1.798 -0.438
O 0.512 -2.034 0.743
N -0.583 1.521 -1.793
H 0.717 -2.074 -1.270
N -0.574 0.557 1.594
O 0.684 0.306 2.219
C 0.462 -1.537 -0.349
H 0.245 -0.159 -2.769

Harmonic vibrations (cm^-1): 122, 156, 198, 216, 261, 376, 436, 478, 518, 648, 687, 780, 807, 828, 878, 949, 995, 1024, 1054, 1220, 1290, 1340, 1375, 1432, 1463, 1508, 1547, 1609, 1794, 3041, 3266, 3550, 3754
Zero-point energy: 56.6 kcal/mol
Entropy at 298.15 K (vibrations below 60 cm^-1 counted as 60): 358.5 J/(mol K)
Rotational constants (GHz): 2.730, 1.729, 1.110

### FN1CCN(Cc2ccccc2)CC1, C11H15FN2

29
C11H15FN2
H -0.450 2.077 0.029
H 1.388 0.991 -1.218
C -1.285 -2.585 -2.943
C 0.321 -0.850 -1.449
H 1.855 2.071 1.006
C 1.003 1.376 2.853
C -0.137 -2.045 -0.893
H -1.906 -3.256 -3.519
H -1.397 0.433 2.434
H -1.284 -3.830 -1.194
H 0.782 0.429 3.357
C -1.188 1.380 1.926
H -2.102 1.965 1.854
H 0.309 0.395 -3.193
H -1.322 0.534 -0.032
C 1.585 1.112 1.476
N 0.634 0.368 0.665
H 2.494 0.521 1.582
C -0.834 -1.397 -3.503
C 1.199 0.070 -0.643
C -0.037 -0.533 -2.756
H -1.103 -1.139 -4.518
C -0.935 -2.907 -1.634
F -0.765 2.276 3.987
H 2.168 -0.408 -0.475
N -0.209 2.159 2.668
C -0.610 1.118 0.548
H 1.695 1.959 3.457
H 0.129 -2.285 0.128

Harmonic vibrations (cm^-1): 27, 56, 60, 131, 208, 252, 257, 279, 334, 363, 387, 411, 428, 470, 494, 513, 610, 627, 641, 710, 753, 816, 835, 844, 863, 869, 929, 953, 960, 990, 1007, 1014, 1019, 1038, 1050, 1061, 1096, 1100, 1151, 1158, 1173, 1175, 1196, 1213, 1220, 1237, 1276, 1301, 1307, 1327, 1340, 1356, 1358, 1378, 1393, 1405, 1432, 1487, 1490, 1498, 1499, 1510, 1521, 1533, 1634, 1655, 2936, 2943, 2947, 3019, 3021, 3051, 3085, 3099, 3120, 3121, 3170, 3180, 3189, 3197, 3208
Zero-point energy: 155.8 kcal/mol
Entropy at 298.15 K (vibrations below 60 cm^-1 counted as 60): 454.0 J/(mol K)
Rotational constants (GHz): 1.849, 0.310, 0.298